Relaxed molecules: calculated positions (Å); atoms in no particular order

atom x y z
H1 0.289 0.583 -1.369
C2 0.648 0.237 -0.402
H3 -0.792 1.835 1.027
O4 -0.460 -1.955 -1.423
O5 -1.862 -2.069 0.339
O6 -0.053 2.308 0.636
H7 1.838 1.936 0.046
H8 1.337 1.010 1.466
O9 -0.419 -0.461 0.268
C10 -0.869 -1.531 -0.377
H11 -2.156 -2.841 -0.155
H12 1.488 -0.441 -0.547
C13 1.011 1.390 0.495

Bonds of each atom but hydrogen, with their lengths:
C2: H1 1.088, O9 1.440, H12 1.089, C13 1.505
O4: C10 1.200
O5: C10 1.337, H11 0.963
O6: H3 0.961, C13 1.412
O9: C2 1.440, C10 1.328
C10: O4 1.200, O5 1.337, O9 1.328
C13: C2 1.505, O6 1.412, H7 1.088, H8 1.092

Double bond: O4=C10

SMILES: O=C(O)OCCO

Atoms in the order of the SMILES: O4, C10, O5, O9, C2, C13, O6

atom x y z
H1 1.495 -1.591 -0.518
C2 1.474 -0.341 3.074
H3 -0.383 0.086 1.270
H4 -0.381 3.060 -2.774
H5 1.383 -2.277 2.062
H6 2.331 -0.621 3.682
H7 2.671 -0.064 1.267
C8 -1.670 1.420 -2.675
C9 -0.665 2.163 -2.246
C10 -0.322 -0.881 -1.181
C11 -2.209 0.156 -2.084
H12 -0.212 -1.282 -2.182
H13 -2.193 -0.631 -2.846
H14 -0.128 1.862 -1.363
H15 1.716 1.391 1.618
H16 0.795 0.268 3.670
C17 1.741 0.306 1.699
C18 0.533 -0.490 1.140
C19 0.612 -1.027 -0.241
O20 -1.505 -0.241 -0.932
F21 -2.366 1.759 -3.780
H22 -3.246 0.310 -1.787
H23 -0.186 -1.874 2.792
C24 0.712 -1.462 2.335

Bonds of each atom but hydrogen, with their lengths:
C2: H6 1.087, H16 1.090, C17 1.543, C24 1.544
C8: C9 1.321, C11 1.496, F21 1.349
C9: H4 1.079, C8 1.321, H14 1.076
C10: H12 1.084, C19 1.333, O20 1.368
C11: C8 1.496, H13 1.096, O20 1.407, H22 1.090
C17: C2 1.543, H7 1.090, H15 1.088, C18 1.551
C18: H3 1.090, C17 1.551, C19 1.484, C24 1.551
C19: H1 1.084, C10 1.333, C18 1.484
O20: C10 1.368, C11 1.407
F21: C8 1.349
C24: C2 1.544, H5 1.090, C18 1.551, H23 1.089

Double bonds: C8=C9, C10=C19

SMILES: C=C(F)CO/C=C\C1CCC1

Atoms in the order of the SMILES: C9, C8, F21, C11, O20, C10, C19, C18, C17, C2, C24

atom x y z
H1 -3.424 -1.239 -1.112
H2 1.170 0.549 1.941
H3 -1.019 -0.884 -1.692
C4 -1.386 -0.627 -0.696
H5 1.344 0.121 -1.087
C6 1.594 0.345 0.967
H7 -3.113 0.470 -1.404
C8 0.859 0.337 -0.141
C9 -2.884 -0.368 -0.746
C10 -0.613 0.583 -0.174
H11 -3.269 -0.127 0.245
C12 3.057 0.076 0.975
F13 3.354 -0.981 1.746
H14 -0.968 0.848 0.824
H15 -0.818 1.438 -0.824
F16 3.551 -0.173 -0.242
F17 3.742 1.116 1.475
H18 -1.176 -1.486 -0.056

Bonds of each atom but hydrogen, with their lengths:
C4: H3 1.092, C9 1.521, C10 1.528, H18 1.092
C6: H2 1.082, C8 1.330, C12 1.488
C8: H5 1.085, C6 1.330, C10 1.493
C9: H1 1.088, C4 1.521, H7 1.090, H11 1.090
C10: C4 1.528, C8 1.493, H14 1.092, H15 1.093
C12: C6 1.488, F13 1.342, F16 1.337, F17 1.342
F13: C12 1.342
F16: C12 1.337
F17: C12 1.342

Double bond: C6=C8

SMILES: CCC/C=C/C(F)(F)F

Atoms in the order of the SMILES: C9, C4, C10, C8, C6, C12, F16, F17, F13